Electron affinities of radicals (computed, gas phase, 298.15 K, machine-learned potential, ±0.5 kcal/mol)

radical	anion	electron affinity (kcal/mol)
C1CC[N]SCC1	C1CC[N-]SCC1	25.4
O=C(O)[CH]NC[N+](=O)[O-]	O=C(O)[CH-]NC[N+](=O)[O-]	39.8
C#CCSCOC([CH2])=O	C#CCSCOC([CH2-])=O	50.8
C[C](CC(=O)O)C(N)=O	C[C-](CC(=O)O)C(N)=O	51.4
CC([CH]C(=O)O)C(N)=O	CC([CH-]C(=O)O)C(N)=O	53.3
[C]#CCCOC=CSC	[C-]#CCCOC=CSC	73.5
[C]#CCSCOC(C)=O	[C-]#CCSCOC(C)=O	78.7
CC(CC([O])=O)C(N)=O	CC(CC(=O)[O-])C(N)=O	92.8